**Geometry (computed, isolated molecules, Å, at the energy minimum)**

**C#Cc1cn[nH]c1SCB(O)O, C6H7BN2O2S**

19
C#Cc1cn[nH]c1SCB(O)O C6H7BN2O2S
S -0.7004 -0.5909 1.6919
H 0.8981 -2.3390 -2.6762
H 1.8061 -2.1421 1.2513
H -1.3146 1.2489 -0.2193
H -0.1219 1.3282 2.8899
O -0.7731 2.0430 -0.1651
C 0.2683 0.9257 1.9513
N 1.7204 -2.4465 -0.7605
O 1.0058 3.0870 0.9400
C -2.3919 -0.2777 -2.0848
C 0.7976 -2.0751 -1.6381
H 1.3093 0.6714 2.1458
C -0.2419 -1.3420 -1.0218
B 0.1397 2.0424 0.8341
C 0.1166 -1.2849 0.3196
C -1.4019 -0.7771 -1.6067
N 1.2846 -1.9632 0.4119
H 0.8617 3.7391 0.2505
H -3.2626 0.1529 -2.5136

Rotational constants (GHz): 1.068, 0.646, 0.536

**CN(C)[C@@H]1CCC(=O)[C@@H](S(C)(=O)=O)C1, C9H17NO3S**

31
CN(C)[C@@H]1CCC(=O)[C@@H](S(C)(=O)=O)C1 C9H17NO3S
C -0.8438 0.5176 0.7739
H -2.4858 -0.5460 -0.1022
H -1.7773 -0.1434 -2.4630
H -0.9685 0.0890 1.7648
C -1.3096 0.3932 -1.6402
H -0.7380 -3.4721 -1.3993
H -1.8638 1.3265 -1.5258
H 0.6813 -0.2406 -2.1457
H -0.2712 -1.8434 1.6706
C 2.9887 1.9720 1.5839
C -1.2290 -2.5028 -1.4489
S 1.2762 1.7129 1.9071
H -1.3779 1.4687 0.7695
C 0.1494 0.7003 -1.9809
N -0.7101 -1.6559 -0.3851
H -1.0181 -2.0753 -2.4259
C -1.4187 -0.3755 -0.3241
H 3.3701 2.4612 2.4777
H 1.1745 -0.1808 0.5233
O 1.5518 2.3869 -1.0345
O 1.1775 0.8269 3.0352
H -0.3262 -3.3475 0.7646
H -1.8386 -2.5302 1.1992
C 0.8587 1.4119 -0.8537
C 0.6473 0.7776 0.5148
C -0.7970 -2.3737 0.8803
O 0.6093 2.9801 1.9428
H -2.3149 -2.6625 -1.3649
H 0.2414 1.3145 -2.8739
H 3.0908 2.6032 0.7087
H 3.4714 1.0072 1.4521

Rotational constants (GHz): 1.039, 0.452, 0.370

**CC(=O)CC/C=C/c1ccncc1, C11H13NO**

26
CC(=O)CC/C=C/c1ccncc1 C11H13NO
C -0.3409 -1.3373 -1.6391
C -2.5332 1.6831 3.3592
H 3.0996 0.9339 -2.5244
C 2.1074 -0.9167 -2.1914
H 0.6109 -0.9224 0.2985
H -1.3429 -1.2284 -2.0549
O 2.4137 -1.7501 -1.3671
H 0.6088 -0.1504 2.3039
N -1.5216 1.6075 4.2249
H 2.9333 -0.0419 -3.9741
H 0.5338 -0.9914 -3.5909
C 0.6630 -0.6500 -2.5593
H 0.3832 0.8927 4.5163
H -3.3623 1.2301 1.4340
H 4.1318 -0.4957 -2.7300
H -0.1051 -2.4021 -1.6065
C -0.3056 0.3659 2.5576
H -2.2513 -0.0061 -0.2707
H -3.4138 2.2120 3.7011
C -0.4322 0.9516 3.8071
C -1.3664 0.4504 1.6516
C -2.5037 1.1311 2.0847
C -1.3389 -0.1291 0.3049
H 0.5023 0.4310 -2.5780
C 3.1418 -0.0875 -2.9059
C -0.3116 -0.7802 -0.2515

Rotational constants (GHz): 1.976, 0.302, 0.280

**O=C(C[C@@H]1Cc2ncncc2N1)c1cccnc1, C13H12N4O**

30
O=C(C[C@@H]1Cc2ncncc2N1)c1cccnc1 C13H12N4O
H 2.6139 -5.0160 2.1383
C 0.7939 0.1982 -0.0776
H 2.8307 -0.1871 1.5089
N -2.2152 3.7098 -1.8232
H -1.9698 -0.4360 -0.4790
H -4.0188 4.6457 -2.1926
H 0.1607 2.7543 -0.3242
C 1.7282 -1.9650 0.9796
C 2.7452 -1.2600 1.6213
C -1.6968 2.5915 -1.3545
H 4.3470 -3.5929 3.1988
C -3.8324 1.6707 -0.8929
C -0.3003 0.7249 -0.9792
N -4.3813 2.7974 -1.3745
C 0.7124 -1.3002 0.1149
N -1.6357 0.5110 -0.3859
O -0.1616 -1.9554 -0.4207
C 1.6692 -3.3466 1.1623
C -3.5601 3.7461 -1.8072
H 0.3554 2.5289 -2.0665
H 1.7759 0.4443 -0.4911
H 0.8882 -3.9102 0.6725
H -4.5101 0.9036 -0.5406
C 2.6179 -3.9498 1.9675
C -0.2427 2.2460 -1.2044
H 0.7287 0.6827 0.8999
H -0.2433 0.2165 -1.9477
N 3.6674 -1.8288 2.4014
C 3.5917 -3.1506 2.5624
C -2.4582 1.5270 -0.8659

Rotational constants (GHz): 1.657, 0.161, 0.152